Proton affinities, computed (isolated molecules, 298.15 K, ±2 kJ/mol):

COc1cc(OC(C)=O)c(C=O)o1

ion formed,atom,proton affinity (kJ/mol)
COc1cc(OC(C)=O)c(C=[OH+])o1,O,929.5
C[OH+]c1cc(OC(C)=O)c(C=O)o1,O,720.3

CC(C)c1cncc(-c2ccccc2)c1

ion formed,atom,proton affinity (kJ/mol)
CC(C)c1c[nH+]cc(-c2ccccc2)c1,N,964.7

CC(=O)Oc1ccc(C2CC2)nn1

ion formed,atom,proton affinity (kJ/mol)
CC(=O)Oc1ccc(C2CC2)n[nH+]1,N,953.0
CC(=O)Oc1ccc(C2CC2)[nH+]n1,N,948.2

C=CCC(CB(O)O)C(=O)O

ion formed,atom,proton affinity (kJ/mol)
C=CCC(CB(O)O)C(O)=[OH+],O,869.9
C=CCC(CB(O)[OH2+])C(=O)O,O,781.3

CCC(O)[Si](C)(C)C

ion formed,atom,proton affinity (kJ/mol)
CCC([OH2+])[Si](C)(C)C,O,827.1

CC(=O)CC=CC=CN

ion formed,atom,proton affinity (kJ/mol)
CC(=O)CC=CC=C[NH3+],N,930.7